# Bond strengths of OB(O)C(O)(O)CBr, computed (isolated molecules, 298.15 K, some bonds left out, ±0.5 kcal/mol)

{"bond": "B-O", "radicals_formed": "[OH] + O[B]C(O)(O)CBr", "bond_dissociation_enthalpy_kcal_per_mol": 152.1}
{"bond": "C-O", "radicals_formed": "OB(O)[C](O)CBr + [OH]", "bond_dissociation_enthalpy_kcal_per_mol": 85.7}
{"bond": "C-C", "radicals_formed": "OB(O)[C](O)O + [CH2]Br", "bond_dissociation_enthalpy_kcal_per_mol": 75.1}
{"bond": "C-Br", "radicals_formed": "[CH2]C(O)(O)B(O)O + [Br]", "bond_dissociation_enthalpy_kcal_per_mol": 72.5}
{"bond": "O-H", "radicals_formed": "[O]B(O)C(O)(O)CBr + [H]", "bond_dissociation_enthalpy_kcal_per_mol": 116.2}
{"bond": "O-H", "radicals_formed": "[O]C(O)(CBr)B(O)O + [H]", "bond_dissociation_enthalpy_kcal_per_mol": 102.4}
{"bond": "C-H", "radicals_formed": "OB(O)C(O)(O)[CH]Br + [H]", "bond_dissociation_enthalpy_kcal_per_mol": 101.1}